Conformers (calculated, isolated molecules, atoms numbered as in the SMILES, hydrogens last, machine-learned potential, ±0.1 kcal/mol):

O=C(O)C[C@@H](Br)CCc1ccccc1:

conformer: shape | energy above the lowest (kcal/mol)
1: O1-C2-O3-H15 -1°; O1-C2-C4-C5 -10°; C2-C4-C5-Br6 168°; C4-C5-C7-C8 176°; C5-C7-C8-C9 -55° | 0.00
2: O1-C2-O3-H15 0°; O1-C2-C4-C5 29°; C2-C4-C5-Br6 68°; C4-C5-C7-C8 176°; C5-C7-C8-C9 -60° | 0.14
3: O1-C2-O3-H15 0°; O1-C2-C4-C5 122°; C2-C4-C5-Br6 175°; C4-C5-C7-C8 175°; C5-C7-C8-C9 -59° | 0.49
4: O1-C2-O3-H15 0°; O1-C2-C4-C5 30°; C2-C4-C5-Br6 69°; C4-C5-C7-C8 175°; C5-C7-C8-C9 -177° | 1.01
5: O1-C2-O3-H15 -1°; O1-C2-C4-C5 -18°; C2-C4-C5-Br6 174°; C4-C5-C7-C8 -53°; C5-C7-C8-C9 -176° | 1.37

O=C(O)C[C@@H](Br)CF:

1: O1-C2-O3-H9 1°; O1-C2-C4-C5 24°; C2-C4-C5-Br6 72°; C4-C5-C7-F8 61° | 0.00
2: O1-C2-O3-H9 0°; O1-C2-C4-C5 -8°; C2-C4-C5-Br6 169°; C4-C5-C7-F8 -53° | 0.48
3: O1-C2-O3-H9 1°; O1-C2-C4-C5 -135°; C2-C4-C5-Br6 62°; C4-C5-C7-F8 61° | 0.66
4: O1-C2-O3-H9 0°; O1-C2-C4-C5 29°; C2-C4-C5-Br6 71°; C4-C5-C7-F8 -53° | 1.29
5: O1-C2-O3-H9 -2°; O1-C2-C4-C5 132°; C2-C4-C5-Br6 173°; C4-C5-C7-F8 61° | 1.58

O=C(O)C[C@@H](Br)Cc1ccc([N+](=O)[O-])cc1:

1: O1-C2-O3-H17 -1°; O1-C2-C4-C5 -9°; C2-C4-C5-Br6 167°; C4-C5-C7-C8 169°; C5-C7-C8-C9 -76° | 0.00
2: O1-C2-O3-H17 -1°; O1-C2-C4-C5 -4°; C2-C4-C5-Br6 172°; C4-C5-C7-C8 -46°; C5-C7-C8-C9 -85° | 0.30
3: O1-C2-O3-H17 1°; O1-C2-C4-C5 31°; C2-C4-C5-Br6 70°; C4-C5-C7-C8 65°; C5-C7-C8-C9 70° | 0.87
4: O1-C2-O3-H17 0°; O1-C2-C4-C5 30°; C2-C4-C5-Br6 69°; C4-C5-C7-C8 175°; C5-C7-C8-C9 106° | 1.13